A relaxed molecule, calculated positions (pm). Atoms in the order of the SMILES, hydrogens last

C=CC/C=C/[C@H]1C[C@@H]1COC

{"atoms": ["C", "C", "C", "C", "C", "C", "C", "C", "C", "O", "C", "H", "H", "H", "H", "H", "H", "H", "H", "H", "H", "H", "H", "H", "H", "H", "H"],
 "positions": [[-364.9, -230.0, 273.3], [-314.8, -152.4, 177.4], [-260.9, -14.1, 199.7], [-114.8, -5.5, 166.3], [-64.8, 70.8, 68.8], [77.7, 78.4, 29.6], [175.4, -30.0, 64.7], [130.4, -13.1, -77.9], [226.8, 41.0, -178.2], [155.4, 110.1, -278.6], [241.7, 159.6, -378.0], [-370.8, -195.5, 375.7], [-401.4, -329.4, 252.2], [-309.4, -189.9, 75.7], [-315.7, 57.3, 137.8], [-277.1, 13.6, 304.1], [-48.2, -67.3, 225.5], [-132.9, 132.7, 11.0], [118.2, 178.8, 25.3], [139.0, -116.2, 118.3], [276.2, -0.4, 89.5], [60.6, -86.8, -115.3], [297.5, 109.1, -129.0], [285.2, -40.1, -223.6], [314.7, 229.5, -335.9], [296.0, 78.5, -427.5], [180.7, 211.6, -451.4]]}

Double bonds: C1=C2, C4=C5

Angles: C1–C2–C3 124°, C2–C3–C4 112°, C3–C4–C5 124°, C4–C5–C6 126°, C5–C6–C7 122°, C5–C6–C8 120°, C7–C6–C8 60°, C6–C7–C8 60°, C6–C8–C7 60°, C6–C8–C9 119°, C7–C8–C9 119°, C8–C9–O10 109°, C9–O10–C11 111°